# Calculated enthalpies of isomers (isolated molecules, 298.15 K, from a machine-learned potential, ±0.17 kcal/mol)

## C5H9NO3

{"isomer": "CC(=O)OC/N=C\\CO", "delta_h_relative_to_the_lowest_isomer_listed_kcal_per_mol": 4.8}
{"isomer": "CC(=O)OC/N=C/CO", "delta_h_relative_to_the_lowest_isomer_listed_kcal_per_mol": 0.0}

## C4H10SSi

{"isomer": "CS[C@@H]1C[C@@H]1[SiH3]", "delta_h_relative_to_the_lowest_isomer_listed_kcal_per_mol": 0.3}
{"isomer": "CS[C@@H]1C[C@H]1[SiH3]", "delta_h_relative_to_the_lowest_isomer_listed_kcal_per_mol": 0.0}